**Proton affinities, calculated (isolated molecules, 298.15 K, machine-learned potential, ±2 kJ/mol)**

**CC(=O)OCCCCCc1ccccc1**

| ion formed | atom | proton affinity (kJ/mol) |
| --- | --- | --- |
| CC(=[OH+])OCCCCCc1ccccc1 | O | 864.8 |
| CC(=O)[OH+]CCCCCc1ccccc1 | O | 787.2 |

**CC(=O)OCCCCN[N+](=O)[O-]**

| ion formed | atom | proton affinity (kJ/mol) |
| --- | --- | --- |
| CC(=[OH+])OCCCCN[N+](=O)[O-] | O | 864.4 |
| CC(=O)OCCCC[NH2+][N+](=O)[O-] | N | 854.6 |
| CC(=O)[OH+]CCCCN[N+](=O)[O-] | O | 809.8 |